Calculated positions (Å), relaxed molecules. Atoms in no particular order

atom x y z
C1 1.713 0.421 -2.216
H2 -2.189 -0.522 2.903
H3 -0.224 -0.419 0.113
C4 1.320 1.132 -3.428
H5 -2.456 -1.936 1.869
H6 0.254 1.017 -3.612
O7 -2.397 -0.184 0.885
H8 -2.602 1.725 0.256
H9 1.539 2.195 -3.338
C10 2.029 -0.172 -1.211
C11 -1.933 -0.982 1.943
C12 -2.217 1.198 1.125
C13 2.441 -0.872 -0.042
H14 -1.165 1.456 1.263
H15 1.860 0.747 -4.290
N16 -0.517 -1.277 1.978
H17 3.490 -1.128 0.023
C18 0.196 -0.932 0.979
H19 2.013 -1.755 1.822
C20 1.619 -1.225 0.966
H21 -2.775 1.511 2.011

Bonds of each atom but hydrogen, with their lengths:
C1: C4 1.459, C10 1.209
C4: C1 1.459, H6 1.088, H9 1.089, H15 1.088
O7: C11 1.404, C12 1.414
C10: C1 1.209, C13 1.423
C11: H2 1.095, H5 1.090, O7 1.404, N16 1.447
C12: O7 1.414, H8 1.087, H14 1.092, H21 1.093
C13: C10 1.423, H17 1.082, C20 1.348
N16: C11 1.447, C18 1.275
C18: H3 1.091, N16 1.275, C20 1.453
C20: C13 1.348, C18 1.453, H19 1.081

Double bonds: C13=C20, N16=C18
Triple bond: C1#C10

SMILES: CC#C/C=C\C=N\COC

Atoms in the order of the SMILES: C4, C1, C10, C13, C20, C18, N16, C11, O7, C12

---

atom x y z
O1 2.794 1.675 -0.151
H2 -0.903 2.189 -2.779
C3 0.377 -0.807 0.791
N4 -1.308 -5.887 1.371
C5 0.842 0.613 0.631
O6 3.110 0.062 1.364
H7 -2.810 1.674 -0.546
C8 -0.930 2.818 -1.876
N9 -0.766 2.040 -0.657
C10 -0.936 -4.796 1.251
H11 -1.344 -2.787 2.952
C12 0.507 1.342 -0.673
H13 0.555 0.625 -1.510
C14 -1.880 1.111 -0.527
C15 -0.780 -2.497 2.078
H16 -1.891 3.328 -1.844
C17 2.366 0.710 0.694
H18 1.448 3.241 -0.247
C19 0.685 -1.769 -0.172
H20 1.975 2.544 -1.802
H21 -1.824 0.576 0.417
H22 0.498 -3.822 -0.774
H23 1.274 -1.500 -1.039
C24 -0.482 -3.444 1.099
H25 0.462 1.222 1.458
C26 1.680 2.318 -0.782
C27 0.258 -3.079 -0.026
H28 -0.152 3.575 -1.958
H29 -1.903 0.371 -1.342
C30 -0.347 -1.189 1.918
H31 -0.578 -0.454 2.678

Bonds of each atom but hydrogen, with their lengths:
O1: C17 1.352, C26 1.433
C3: C5 1.503, C19 1.396, C30 1.393
N4: C10 1.159
C5: C3 1.503, C12 1.531, C17 1.528, H25 1.095
O6: C17 1.193
C8: H2 1.101, N9 1.455, H16 1.088, H28 1.089
N9: C8 1.455, C12 1.452, C14 1.456
C10: N4 1.159, C24 1.434
C12: C5 1.531, N9 1.452, H13 1.103, C26 1.530
C14: H7 1.087, N9 1.456, H21 1.087, H29 1.101
C15: H11 1.080, C24 1.394, C30 1.387
C17: O1 1.352, C5 1.528, O6 1.193
C19: C3 1.396, H23 1.082, C27 1.386
C24: C10 1.434, C15 1.394, C27 1.395
C26: O1 1.433, C12 1.530, H18 1.092, H20 1.086
C27: C19 1.386, H22 1.081, C24 1.395
C30: C3 1.393, C15 1.387, H31 1.082

Double bond: O6=C17
Triple bond: N4#C10
Aromatic bonds: C3:C19, C3:C30, C15:C24, C15:C30, C19:C27, C24:C27

SMILES: CN(C)[C@H]1COC(=O)[C@@H]1c1ccc(C#N)cc1

Atoms in the order of the SMILES: C14, N9, C8, C12, C26, O1, C17, O6, C5, C3, C30, C15, C24, C10, N4, C27, C19